Computed bonds broken and formed (isolated molecules, 298.15 K, bond dissociation enthalpies in kJ/mol, ±2 kJ/mol)

CC(C)CCC(C)C + N → CN + CCCCC(C)C: ΔH 51.8 kJ/mol
  broken: C-C in CC(C)CCC(C)C 368.3, N-H in N 448.6
  formed: C-N in CN 352.4, C-H in CCCCC(C)C 412.7